Electron affinities of radicals (computed, gas phase, 298.15 K, ±3 kJ/mol)

| radical | anion | electron affinity (kJ/mol) |
| --- | --- | --- |
| CC(C)(C)C[N]c1cccc(Cl)c1 | CC(C)(C)C[N-]c1cccc(Cl)c1 | 198.3 |
| CC(C)(C)n1c(CCO)cc(C=O)c1CC[O] | CC(C)(C)n1c(CCO)cc(C=O)c1CC[O-] | 223.6 |
| FC(F)N1c2ccccc2[N]C1F | FC(F)N1c2ccccc2[N-]C1F | 233.0 |
| CC(C)(C)n1c(CC[O])cc(C=O)c1CCO | CC(C)(C)n1c(CC[O-])cc(C=O)c1CCO | 252.5 |